## Bond strengths (calculated, isolated molecules, 298.15 K, machine-learned potential, ±0.5 kcal/mol)

### CC(=O)OC(=O)CBr

bond: radicals formed | bond dissociation enthalpy (kcal/mol)
C-H: [CH2]C(=O)OC(=O)CBr + [H] (hydrogen atom) | 98.7
C-H: CC(=O)OC(=O)[CH]Br + [H] (hydrogen atom) | 93.0
C-C: [CH3] (methyl radical) + O=[C]OC(=O)CBr | 92.9
C-O: C[C]=O (acetyl radical) + [O]C(=O)CBr | 91.0
C-O: CC([O])=O + O=[C]CBr | 87.8
C-C: CC(=O)O[C]=O + [CH2]Br | 86.0
C-Br: [CH2]C(=O)OC(C)=O + [Br] (bromine atom) | 62.8

### CC(=O)OC(=O)CC#N

C-C: [CH2]C(=O)OC(C)=O + [C]#N | 112.7
C-H: [CH2]C(=O)OC(=O)CC#N + [H] (hydrogen atom) | 98.9
C-C: [CH3] (methyl radical) + N#CCC(=O)O[C]=O | 93.8
C-O: C[C]=O (acetyl radical) + N#CCC([O])=O | 92.6
C-H: CC(=O)OC(=O)[CH]C#N + [H] (hydrogen atom) | 91.5
C-O: CC([O])=O + N#CC[C]=O | 90.8
C-C: CC(=O)O[C]=O + [CH2]C#N | 79.5

### CC(=O)OC(=O)CC=O

C-H: [CH2]C(=O)OC(=O)CC=O + [H] (hydrogen atom) | 99.3
C-C: [CH3] (methyl radical) + O=[C]OC(=O)CC=O | 93.0
C-H: CC(=O)OC(=O)[CH]C=O + [H] (hydrogen atom) | 92.3
C-O: C[C]=O (acetyl radical) + [O]C(=O)CC=O | 92.1
C-O: CC([O])=O + O=[C]CC=O | 90.4
C-H: CC(=O)OC(=O)C[C]=O + [H] (hydrogen atom) | 89.9
C-C: CC(=O)O[C]=O + [CH2]C=O | 81.4
C-C: [CH2]C(=O)OC(C)=O + [CH]=O (formyl radical) | 77.8

### CC(=O)OC(=O)CCO

O-H: CC(=O)OC(=O)CC[O] + [H] (hydrogen atom) | 107.6
C-H: [CH2]C(=O)OC(=O)CCO + [H] (hydrogen atom) | 99.6
C-O: [CH2]CC(=O)OC(C)=O + [OH] (hydroxyl radical) | 96.1
C-H: CC(=O)OC(=O)[CH]CO + [H] (hydrogen atom) | 95.8
C-H: CC(=O)OC(=O)C[CH]O + [H] (hydrogen atom) | 95.7
C-C: CC(=O)O[C]=O + [CH2]CO | 91.8
C-C: [CH3] (methyl radical) + O=[C]OC(=O)CCO | 91.1
C-O: C[C]=O (acetyl radical) + [O]C(=O)CCO | 91.0
C-O: CC([O])=O + O=[C]CCO | 90.1
C-C: [CH2]C(=O)OC(C)=O + [CH2]O | 84.2

### CC(=O)OC(=O)CF

C-F: [CH2]C(=O)OC(C)=O + [F] (fluorine atom) | 104.2
C-H: [CH2]C(=O)OC(=O)CF + [H] (hydrogen atom) | 99.0
C-H: CC(=O)OC(=O)[CH]F + [H] (hydrogen atom) | 92.9
C-C: [CH3] (methyl radical) + O=[C]OC(=O)CF | 92.8
C-O: C[C]=O (acetyl radical) + [O]C(=O)CF | 92.3
C-O: CC([O])=O + O=[C]CF | 89.5
C-C: CC(=O)O[C]=O + [CH2]F | 87.7

### CC(=O)OC(C)=O (acetic anhydride)

C-H: [CH2]C(=O)OC(C)=O + [H] (hydrogen atom) | 97.7
C-C: [CH3] (methyl radical) + CC(=O)O[C]=O | 90.5
C-O: C[C]=O (acetyl radical) + CC([O])=O | 89.2